Computed deprotonation enthalpies of N#CCNc1ccn[nH]1 (isolated molecules, 298.15 K, ±2 kJ/mol)

{"ion_formed": "N#CCNc1ccn[n-]1", "atom": "N", "deprotonation_enthalpy_kj_per_mol": 1433}
{"ion_formed": "N#CC[N-]c1ccn[nH]1", "atom": "N", "deprotonation_enthalpy_kj_per_mol": 1438}
{"ion_formed": "N#C[CH-]Nc1ccn[nH]1", "atom": "C", "deprotonation_enthalpy_kj_per_mol": 1487}